## Enthalpies of isomers, computed (gas phase, 298.15 K)

### C10H18O2S (±0.6 kcal/mol)

isomer	ΔH relative to the lowest isomer listed (kcal/mol)
CS(=O)(=O)C1C[C@H]2CCCC[C@@H]2C1	0.0
CS(=O)(=O)[C@H]1CC[C@@H]2CCC[C@H]2C1	1.5
CO[C@H]1CCO[C@@H]2SCCC[C@H]2C1	23.0
O=CCCOC1CCCSCCC1	25.4

### C10H12O3 (±0.6 kcal/mol)

isomer	ΔH relative to the lowest isomer listed (kcal/mol)
C#CC[C@H](C=C)O/C=C\CC(=O)O	0.0
C#CC/C=C\O[C@H](C=C)OC(C)=O	5.2
C=C[C@H](C#CC)O/C=C\OC(C)=O	10.0
C#CC/C=C\O[C@H](C=C)C(=O)OC	14.7

### C6H11NS (±0.18 kcal/mol)

isomer	ΔH relative to the lowest isomer listed (kcal/mol)
C1C[C@H]2CN[C@H]2CS1	0.0
C1C[C@H]2CN[C@@H]2CS1	3.3

### C4H10OSi (±0.16 kcal/mol)

isomer	ΔH relative to the lowest isomer listed (kcal/mol)
O[C@H]1CC[C@H]1[SiH3]	0.0
O[C@H]1CC[C@@H]1[SiH3]	0.4